Calculated effects of one substituent (isolated molecules, 298.15 K, ±0.5 kcal/mol)

Bond dissociation enthalpy:

substituent: molecule | product | bond dissociation enthalpy (kcal/mol)
H: C=C(C)c1ccccn1 | C=C(C)c1cc[c]cn1 + [H] | 113.6
acetoxy: C=C(C)c1ncccc1OC(C)=O | C=C(C)c1nc[c]cc1OC(C)=O + [H] | 113.4
nitro: C=C(C)c1ncccc1[N+](=O)[O-] | C=C(C)c1nc[c]cc1[N+](=O)[O-] + [H] | 114.2
fluoro: C=C(C)c1ncccc1F | C=C(C)c1nc[c]cc1F + [H] | 113.5
formyl: C=C(C)c1ncccc1C=O | C=C(C)c1nc[c]cc1C=O + [H] | 113.7

substituent: molecule | product | bond dissociation enthalpy (kcal/mol)
aminomethyl: NCc1cc(CF)n[nH]1 | NCc1[c]c(CF)n[nH]1 + [H] | 120.7
4-chlorophenyl: FCc1cc(-c2ccc(Cl)cc2)[nH]n1 | FCc1[c]c(-c2ccc(Cl)cc2)[nH]n1 + [H] | 120.8
nitro: O=[N+]([O-])c1cc(CF)n[nH]1 | O=[N+]([O-])c1[c]c(CF)n[nH]1 + [H] | 122.5
H: FCc1cc[nH]n1 | FCc1[c]c[nH]n1 + [H] | 120.4
amino: Nc1cc(CF)n[nH]1 | Nc1[c]c(CF)n[nH]1 + [H] | 121.0

Proton affinity:

substituent: molecule | product | proton affinity (kcal/mol)
4-fluorophenyl: CC#CC(Cc1ccc(F)cc1)OC(C)=O | CC#CC(Cc1ccc(F)cc1)[OH+]C(C)=O | 187.2
4-aminophenyl: CC#CC(Cc1ccc(N)cc1)OC(C)=O | CC#CC(Cc1ccc(N)cc1)[OH+]C(C)=O | 195.5
2-furyl: CC#CC(Cc1ccco1)OC(C)=O | CC#CC(Cc1ccco1)[OH+]C(C)=O | 194.1
H: CC#CC(C)OC(C)=O | CC#CC(C)[OH+]C(C)=O | 185.6
isopropyl: CC#CC(CC(C)C)OC(C)=O | CC#CC(CC(C)C)[OH+]C(C)=O | 187.6